# Computed bonds broken and formed (isolated molecules, 298.15 K, bond dissociation enthalpies in kcal/mol, ±0.5 kcal/mol)

Oc1cc(S)ccn1 + O -> OO + Sc1ccncc1
Broken: O-C in Oc1cc(S)ccn1 115.1, O-H in O 118.6
Formed: O-O in OO 50.1, C-H in Sc1ccncc1 107.3
ΔH = 233.7 - 157.4 = 76.3 kcal/mol